# Computed enthalpies of isomers (gas phase, 298.15 K, ±0.2 kcal/mol)

## C13H14ClF3

isomer: enthalpy above the lowest of these (kcal/mol)
FC(F)(F)[C@@H]1CC[C@H](c2ccc(Cl)cc2)CC1: 2.0
FC(F)(F)[C@@H]1CC[C@@H](c2ccc(Cl)cc2)CC1: 0.0

## C10H11FN2

Nc1ccc(/C=C\C=N/CF)cc1: 8.0
Nc1ccc(/C=C/C=N\CF)cc1: 4.2
Nc1ccc(/C=C\C=N\CF)cc1: 3.3
Nc1ccc(/C=C/C=N/CF)cc1: 0.0

## C6H11NOS

C=C[C@H](S)N/C=C\CO: 0.2
C=C[C@H](S)N/C=C/CO: 0.0

## C13H15BrO

COc1ccc([C@H]2CCC=C[C@H]2Br)cc1: 0.2
COc1ccc([C@H]2CCC=C[C@@H]2Br)cc1: 0.0

## C8H11ClO2

COC(=O)[C@H]1C[C@H]1/C=C\CCl: 2.3
COC(=O)[C@H]1C[C@@H]1/C=C\CCl: 0.6
COC(=O)[C@H]1C[C@@H]1/C=C/CCl: 0.4
COC(=O)[C@H]1C[C@H]1/C=C/CCl: 0.0

## C9H12N2O2S

C[S@](=O)[C@@H](Cc1ccc(N)cc1)N=O: 0.7
C[S@](=O)[C@H](Cc1ccc(N)cc1)N=O: 0.0

## C11H11FO2S

CS[C@H]1C(=O)OC[C@H]1c1ccc(F)cc1: 1.5
CS[C@H]1C(=O)OC[C@@H]1c1ccc(F)cc1: 0.0

## C10H16BFN4O4S

NC[C@]1(/N=C(\OB(O)O)c2nncs2)CC[C@H](F)CCO1: 2.4
NC[C@]1(/N=C(/OB(O)O)c2nncs2)CC[C@H](F)CCO1: 1.6
NC[C@]1(/N=C(/OB(O)O)c2nncs2)CC[C@@H](F)CCO1: 0.4
NC[C@]1(/N=C(\OB(O)O)c2nncs2)CC[C@@H](F)CCO1: 0.0